Conformers of CO[C@@]1(CO[C@@H]2C[C@@H]3S[C@H](C#N)[C@H](NN)[C@@H]32)CN(CN)[C@@H]1C(=O)O (calculated, gas phase, atoms numbered as in the SMILES, hydrogens last, ±0.004 eV):

conformer	shape	ΔE (eV)
1	C1-O2-C3-C4 67°; O2-C3-C4-O5 179°; C3-C4-O5-C6 -154°; C4-O5-C6-C7 -74°; C10-C13-N14-N15 48°; hydrogen bond N14-H···O5 2.11 Å; hydrogen bond N15-H···O23 2.21 Å; hydrogen bond O24-H···N12 1.94 Å	0.000
2	C1-O2-C3-C4 -75°; O2-C3-C4-O5 70°; C3-C4-O5-C6 -179°; C4-O5-C6-C7 -74°; C10-C13-N14-N15 54°; hydrogen bond N14-H···O5 2.05 Å	0.245
3	C1-O2-C3-C4 -63°; O2-C3-C4-O5 -154°; C3-C4-O5-C6 -78°; C4-O5-C6-C7 -54°; C10-C13-N14-N15 53°; hydrogen bond N14-H···O5 2.03 Å	0.325